# Tautomeric equilibria, calculated (gas phase, 298.15 K, machine-learned potential, ±1.5 kJ/mol)

tautomer A	tautomer B	ΔH (A to B) (kJ/mol)	ΔG (A to B) (kJ/mol)	B at equilibrium (%)
CC(CN)=NO	CC(CN)N=O	71.8	71.3	<1
Fc1cnn[nH]1	Fc1c[nH]nn1	-15.0	-14.6	>99
Fc1cn[nH]n1	Fc1c[nH]nn1	16.5	16.5	<1
C#CC1C=C(O)OC1=O	C#CC1CC(=O)OC1=O	-88.7	-87.9	>99
C#CC1=C(O)OC(=O)C1	C#CC1CC(=O)OC1=O	-53.4	-54.1	>99
CSC1=CSCC1=S	CSc1cscc1S	-44.4	-43.7	>99
N=C(O)C1COCO1	NC(=O)C1COCO1	-53.4	-54.6	>99
NC(O)=C1COCO1	NC(=O)C1COCO1	-110.0	-108.9	>99
NOC(=O)C=C(O)O	NOC(=O)CC(=O)O	-31.8	-36.6	>99
NOC(O)=CC(=O)O	NOC(=O)CC(=O)O	-35.6	-41.2	>99
O=C1C=CC=CC1	Oc1ccccc1	-75.7	-72.2	>99
COC(O)=CSCF	COC(=O)CSCF	-98.7	-99.0	>99